## Effects of one substituent (calculated, isolated molecules, 298.15 K, ±0.02 eV)

### Bond dissociation enthalpy

| substituent | molecule | product | bond dissociation enthalpy (eV) |
| --- | --- | --- | --- |
| methyl | CCN(C=O)COC(F)(F)F | CCN([C]=O)COC(F)(F)F + [H] | 4.103 |
| methoxycarbonyl | COC(=O)CN(C=O)COC(F)(F)F | COC(=O)CN([C]=O)COC(F)(F)F + [H] | 4.145 |
| H | CN(C=O)COC(F)(F)F | CN([C]=O)COC(F)(F)F + [H] | 4.111 |
| hydroxy | O=CN(CO)COC(F)(F)F | O=[C]N(CO)COC(F)(F)F + [H] | 4.141 |
| bromo | O=CN(CBr)COC(F)(F)F | O=[C]N(CBr)COC(F)(F)F + [H] | 4.145 |
| nitro | O=CN(COC(F)(F)F)C[N+](=O)[O-] | O=[C]N(COC(F)(F)F)C[N+](=O)[O-] + [H] | 4.176 |
| cyclobutyl | O=CN(COC(F)(F)F)CC1CCC1 | O=[C]N(COC(F)(F)F)CC1CCC1 + [H] | 4.104 |

### Deprotonation enthalpy

| substituent | molecule | product | deprotonation enthalpy (eV) |
| --- | --- | --- | --- |
| carbamoyl | CSc1cccc(C(=O)OCC(N)=O)c1 | CSc1cccc(C(=O)O[CH-]C(N)=O)c1 | 15.787 |
| cyano | CSc1cccc(C(=O)OCC#N)c1 | CSc1cccc(C(=O)O[CH-]C#N)c1 | 15.589 |
| nitro | CSc1cccc(C(=O)OC[N+](=O)[O-])c1 | CSc1cccc(C(=O)O[CH-][N+](=O)[O-])c1 | 15.103 |
| formyl | CSc1cccc(C(=O)OCC=O)c1 | CSc1cccc(C(=O)O[CH-]C=O)c1 | 15.206 |
| methylsulfonyl | CSc1cccc(C(=O)OCS(C)(=O)=O)c1 | CSc1cccc(C(=O)O[CH-]S(C)(=O)=O)c1 | 15.529 |
| methoxycarbonyl | COC(=O)COC(=O)c1cccc(SC)c1 | COC(=O)[CH-]OC(=O)c1cccc(SC)c1 | 15.614 |
| carboxy | CSc1cccc(C(=O)OCC(=O)O)c1 | CSc1cccc(C(=O)O[CH-]C(=O)O)c1 | 15.479 |
| acetyl | CSc1cccc(C(=O)OCC(C)=O)c1 | CSc1cccc(C(=O)O[CH-]C(C)=O)c1 | 15.347 |